Conformers of CP(C)n1ccc2c1CC[C@@H]2S(=O)(=O)[C@H]1COC[C@@H](C(C)(C)C)C1 (computed, gas phase, atoms numbered as in the SMILES, hydrogens last, ±0.4 kJ/mol)

conformer	shape	relative energy (kJ/mol)
1	C1-P2-N4-C5 -46°; C10-C11-S12-O13 57°; C11-S12-C15-C16 159°; C18-C19-C20-C21 -52°; S12 on C15 equatorial; C20 on C19 equatorial	0.00
2	C1-P2-N4-C5 46°; C10-C11-S12-O13 81°; C11-S12-C15-C16 180°; C18-C19-C20-C21 -57°; S12 on C15 equatorial; C20 on C19 equatorial	1.01
3	C1-P2-N4-C5 49°; C10-C11-S12-O13 169°; C11-S12-C15-C16 68°; C18-C19-C20-C21 60°; S12 on C15 equatorial; C20 on C19 equatorial	5.25
4	C1-P2-N4-C5 -52°; C10-C11-S12-O13 179°; C11-S12-C15-C16 64°; C18-C19-C20-C21 -63°; S12 on C15 equatorial; C20 on C19 equatorial	10.97
5	C1-P2-N4-C5 -123°; C10-C11-S12-O13 -51°; C11-S12-C15-C16 62°; C18-C19-C20-C21 59°; S12 on C15 equatorial; C20 on C19 equatorial	11.86